Bond strengths, calculated (gas phase, 298.15 K, ±2 kJ/mol)

C#Cc1cnccc1O

bond: radicals formed, bond dissociation enthalpy (kJ/mol)
C-C: [C]#C + Oc1[c]cncc1, 598.2
C-O: C#Cc1[c]ccnc1 + hydroxyl radical ([OH]), 486.8
C-H: [C]#Cc1cnccc1O + hydrogen atom ([H]), 538.9
C-H: C#Cc1[c]nccc1O + hydrogen atom ([H]), 452.1
C-H: C#Cc1cn[c]cc1O + hydrogen atom ([H]), 451.8
C-H: C#Cc1cnc[c]c1O + hydrogen atom ([H]), 483.5
O-H: C#Cc1cnccc1[O] + hydrogen atom ([H]), 400.6

C=Cc1ccncc1C

C-C: vinyl radical ([CH]=C) + Cc1[c]ccnc1, 479.6
C-C: C=Cc1[c]cncc1 + methyl radical ([CH3]), 430.7
C-H: [CH]=Cc1ccncc1C + hydrogen atom ([H]), 464.9
C-H: C=[C]c1ccncc1C + hydrogen atom ([H]), 427.0
C-H: C=Cc1[c]cncc1C + hydrogen atom ([H]), 470.4
C-H: C=Cc1c[c]ncc1C + hydrogen atom ([H]), 450.2
C-H: C=Cc1ccn[c]c1C + hydrogen atom ([H]), 448.2
C-H: [CH2]c1cnccc1C=C + hydrogen atom ([H]), 376.3

C=Cc1cnccc1C

C-C: vinyl radical ([CH]=C) + Cc1[c]cncc1, 483.2
C-C: C=Cc1[c]ccnc1 + methyl radical ([CH3]), 427.5
C-H: [CH]=Cc1cnccc1C + hydrogen atom ([H]), 461.2
C-H: C=[C]c1cnccc1C + hydrogen atom ([H]), 425.1
C-H: C=Cc1[c]nccc1C + hydrogen atom ([H]), 444.3
C-H: C=Cc1cn[c]cc1C + hydrogen atom ([H]), 449.8
C-H: C=Cc1cnc[c]c1C + hydrogen atom ([H]), 472.7
C-H: [CH2]c1ccncc1C=C + hydrogen atom ([H]), 379.6

C=Cc1cnccc1F

C-C: vinyl radical ([CH]=C) + Fc1[c]cncc1, 494.5
C-F: C=Cc1[c]ccnc1 + fluorine atom ([F]), 523.4
C-H: [CH]=Cc1cnccc1F + hydrogen atom ([H]), 465.0
C-H: C=[C]c1cnccc1F + hydrogen atom ([H]), 434.8
C-H: C=Cc1[c]nccc1F + hydrogen atom ([H]), 445.5
C-H: C=Cc1cn[c]cc1F + hydrogen atom ([H]), 452.4
C-H: C=Cc1cnc[c]c1F + hydrogen atom ([H]), 483.9